Proton affinities, computed (isolated molecules, 298.15 K, ±2 kJ/mol)

[SiH3]C1CCN1:

ion formed: atom, proton affinity (kJ/mol)
[SiH3]C1CC[NH2+]1: N, 944

c1ccc(OC2CCN2)cc1:

c1ccc(OC2CC[NH2+]2)cc1: N, 941

c1csc(C2CCN2)c1:

c1csc(C2CC[NH2+]2)c1: N, 953